Bonds broken and formed (calculated, gas phase, 298.15 K, bond dissociation enthalpies in kcal/mol, from a machine-learned potential, ±0.5 kcal/mol):

CSc1nc(C#N)co1 + hydrogen ([H][H]) → CSc1ncco1 + hydrogen cyanide (C#N); broken C-C in CSc1nc(C#N)co1 137.5, H-H in hydrogen ([H][H]) 104.1; formed C-H in CSc1ncco1 119.0, C-H in hydrogen cyanide (C#N) 126.3; ΔH 241.6 - 245.3 = -3.7 kcal/mol